## Geometry (computed, isolated molecules, Å, at the energy minimum)

41
C14H21N5O
C -0.68 -4.43 -0.78
N 0.22 0.42 -0.00
H -1.76 -4.30 -0.65
C -0.00 -4.41 0.59
H -1.24 -1.79 -0.88
C 2.37 2.00 1.36
N -0.26 -1.99 -1.03
H 0.91 -3.47 -1.88
H 0.13 0.12 -0.97
C -1.62 2.93 0.53
N -3.03 3.97 -1.01
C -0.83 2.58 -0.55
H 2.46 1.42 -1.24
O 0.50 -0.41 2.10
H -0.67 -3.27 -2.61
H -3.46 4.00 1.01
H -0.53 -5.39 -1.27
H 3.02 3.08 -0.95
N -1.06 2.84 -1.82
H 1.47 2.80 -1.76
C 0.41 -1.97 0.28
C -0.72 2.24 1.53
C 0.20 1.84 0.30
H -0.43 -5.17 1.24
C -0.11 -3.03 1.24
H 3.25 2.65 1.40
C 2.14 2.44 -0.98
H -1.15 1.39 2.05
C 0.37 -0.58 0.90
C -2.19 3.56 -1.97
C -2.76 3.66 0.27
H 1.87 2.02 2.32
H -2.46 3.83 -2.98
H -0.21 2.89 2.24
H 0.44 -2.98 2.17
H -1.16 -2.81 1.47
C -0.14 -3.30 -1.66
H 1.06 -4.66 0.47
N 1.48 2.50 0.32
H 2.70 0.97 1.16
H 1.47 -2.18 0.08
SMILES: CN(C)[C@@]1(NC(=O)[C@H]2CCCCN2)Cc2cncnc21

43
C10H25ClN4OSSi
N -1.04 0.16 -0.31
O 0.22 -1.08 1.23
H -3.62 2.80 0.82
H -0.04 -4.97 0.95
H 3.70 -3.23 -0.18
H -3.09 1.36 -1.84
C -2.65 2.35 -1.62
Cl -0.72 2.64 3.80
H 3.09 -2.01 -1.31
C 0.89 -4.41 1.03
H 0.78 -3.68 1.84
H -1.57 -0.10 -1.13
C 1.40 -4.78 -1.95
H 0.47 1.33 -2.25
H 1.02 -0.35 -0.43
Si 1.29 -3.54 -0.56
H 1.36 3.20 2.86
H 2.14 -5.54 -1.71
C 0.33 2.03 0.70
H -3.47 3.07 -1.58
H -0.66 -1.26 1.57
H 1.95 2.81 -0.37
C -2.85 2.03 0.75
C -0.74 1.59 -0.36
H 1.68 -5.10 1.30
H -1.99 2.62 -2.43
H -2.30 1.99 1.68
C 0.37 3.55 2.60
H -0.79 3.73 0.92
H 0.44 -5.27 -2.12
H 0.24 4.59 2.87
C 0.30 2.03 -1.42
N 0.09 3.34 1.25
H 0.54 1.32 1.50
N 1.35 2.00 -0.38
N -1.95 2.38 -0.35
S -0.31 -2.23 -1.17
H 0.09 3.03 -1.81
H 2.79 -1.85 0.43
C 2.86 -2.56 -0.39
C 0.06 -0.76 -0.12
H -3.34 1.06 0.59
H 1.70 -4.30 -2.88
SMILES: CN(C)[C@@]1(N[C@@H](O)S[Si](C)(C)C)CN[C@H]1NCCl

43
C10H25ClN4OSSi
H -3.77 0.18 3.20
H 1.19 3.09 0.16
H 3.68 -3.06 -3.35
H 0.78 -3.46 -4.17
N -0.52 -0.15 0.92
O -1.18 -0.95 -1.25
H -1.96 1.31 -0.93
C -0.13 -0.47 -0.42
C -1.21 0.72 3.58
H 1.98 -0.55 -4.31
H 3.37 -3.71 -1.74
C -0.40 2.38 1.19
H 0.38 -4.14 -2.59
H -1.83 0.85 4.47
H -3.14 1.86 0.27
N -2.03 0.98 2.40
C -2.08 1.75 0.05
C 0.45 -3.21 -3.16
H 2.88 1.69 1.03
H -0.38 2.88 2.16
H -1.36 -1.86 -0.98
H -2.80 -1.01 2.33
H -0.54 -2.76 -3.23
H 0.24 0.43 -0.89
N 0.93 2.24 0.64
H -3.72 0.21 1.43
H -0.94 -0.95 1.38
H 4.10 -2.11 -1.92
H 0.66 0.03 -3.29
C 1.66 -0.40 -3.27
C 1.92 1.76 1.52
H 1.63 0.82 1.95
N -1.29 3.01 0.21
C -3.13 0.04 2.33
C -1.26 1.07 1.18
Cl 2.24 2.86 2.99
C 3.36 -2.80 -2.34
S 1.23 -1.69 -0.29
H -0.38 1.41 3.64
Si 1.66 -2.03 -2.37
H -0.81 -0.30 3.61
H 2.34 0.31 -2.81
H -1.83 3.74 0.63
SMILES: CN(C)[C@@]1(N[C@H](O)S[Si](C)(C)C)CN[C@@H]1NCCl

53
C16H31N3O3
N 1.10 3.29 -2.32
N -1.92 -1.62 0.20
H -3.23 -3.69 0.31
C 1.26 -2.59 0.39
H -2.29 1.68 0.08
C -0.03 1.28 -1.48
C -0.08 -3.28 0.22
H -2.12 -0.38 -1.43
H -0.80 -3.05 3.62
H 0.31 0.14 0.31
C -1.08 -2.42 1.03
H 0.56 0.61 -2.10
H 0.24 2.29 1.68
H -3.56 -4.52 1.84
H -0.65 -4.60 2.75
H -0.66 -1.33 -1.43
C -1.34 -3.79 3.04
H 1.78 5.09 -3.06
H -1.71 0.82 1.50
C -0.60 2.60 1.05
C 1.60 4.64 -2.09
H -0.91 3.78 -0.74
H -0.04 -4.28 0.67
H 3.44 0.91 -0.28
C 1.12 -1.99 1.78
H 1.38 -1.79 -0.35
H 2.54 4.66 -1.52
H -0.87 1.63 -2.08
C -0.07 3.39 -0.15
H -0.41 -3.39 -0.81
O 2.69 2.93 0.34
H 0.87 5.25 -1.57
H -2.18 -5.01 0.85
H -1.22 3.26 1.66
N -1.99 -3.16 1.90
C -1.31 -0.74 -0.78
C -1.39 1.37 0.62
H 2.11 -3.26 0.31
H 1.66 1.59 -3.44
H -2.58 -1.14 0.79
C 0.77 2.52 -1.09
H 1.72 -1.11 1.95
H 2.00 3.15 -4.18
C -0.54 0.49 -0.27
C 2.09 2.18 -0.38
H 0.52 4.23 0.21
H -2.11 -4.23 3.67
H 1.36 -2.74 2.55
C 2.00 2.60 -3.24
C -2.78 -4.15 1.18
O 2.58 0.96 -0.71
O -0.25 -1.61 1.89
H 3.03 2.55 -2.87
SMILES: CN(C)[C@@]1(C(=O)O)CCC[C@@H](CN[C@@]2(N(C)C)CCCO2)C1

49
C16H26N3O2PS
C 1.74 0.64 -2.83
H -1.03 -0.45 3.93
C 4.20 -0.59 -3.31
H -1.48 -1.19 1.85
H 1.12 0.28 1.14
H -3.39 2.16 3.47
C 2.10 -0.52 -2.13
H -1.55 -4.53 -1.27
H -2.80 0.26 0.41
H -0.15 3.29 2.51
H -1.93 3.12 3.74
C -0.57 -1.07 1.25
H -2.61 2.95 2.10
O -0.01 -0.57 -1.15
C -1.93 0.40 -0.24
N 1.58 2.57 1.74
C -1.06 -0.86 -0.18
C -2.43 2.43 3.04
H -0.65 1.11 4.67
H 2.26 2.99 2.36
H 2.35 2.08 -4.29
H 4.52 0.99 -4.73
C 2.62 1.18 -3.76
C -1.39 0.56 4.07
N 0.37 2.42 2.48
H -2.32 0.51 4.64
H 0.79 1.11 -2.62
C 0.27 0.08 1.79
H -0.00 -1.99 1.32
C -2.45 -1.88 -2.46
H -1.52 -1.62 -2.97
H -0.49 -3.92 0.01
H 0.69 -0.20 2.76
C -0.50 1.38 1.95
H -2.27 0.58 -1.26
H 5.15 -1.06 -3.50
C 3.33 -1.13 -2.37
C 1.20 -1.14 -1.12
H -3.16 -1.06 -2.56
H 1.44 3.19 0.94
P -2.17 -2.29 -0.69
H -2.88 -2.75 -2.94
C 3.84 0.57 -4.00
C -0.98 -3.66 -0.93
H -0.21 -3.44 -1.67
O 1.54 -2.04 -0.39
N -1.67 1.21 2.80
S -1.06 1.90 0.26
H 3.59 -2.02 -1.82
SMILES: CN(C)[C@@]1(NN)CC[C@@](OC(=O)c2ccccc2)(P(C)C)CS1